## Calculated conformers of C[Si](C)(C)C(=O)[C@@]1(N)CC[C@@H](O)C1 (gas phase, atoms numbered as in the SMILES, hydrogens last, from a machine-learned potential, ±0.004 eV)

conformer	shape	relative energy (eV)
1	C1-Si2-C5-O6 138°; Si2-C5-C7-N8 -33°; C5-C7-N8-H23 -78°; C10-C11-O12-H30 68°; hydrogen bond O12-H···O6 2.02 Å	0.000
2	C1-Si2-C5-O6 15°; Si2-C5-C7-N8 -31°; C5-C7-N8-H23 -80°; C10-C11-O12-H30 99°; hydrogen bond O12-H···O6 1.93 Å	0.003
3	C1-Si2-C5-O6 98°; Si2-C5-C7-N8 34°; C5-C7-N8-H23 -166°; C10-C11-O12-H30 42°; hydrogen bond O12-H···O6 2.10 Å	0.073
4	C1-Si2-C5-O6 138°; Si2-C5-C7-N8 -39°; C5-C7-N8-H23 -62°; C10-C11-O12-H30 106°; hydrogen bond O12-H···O6 1.98 Å	0.077
5	C1-Si2-C5-O6 37°; Si2-C5-C7-N8 -174°; C5-C7-N8-H23 -58°; C10-C11-O12-H30 177°	0.090